Isomers, computed (gas phase, 298.15 K):

C6H12O2Si (±0.19 kcal/mol)

isomer,relative enthalpy (kcal/mol)
CC/C(O)=C/C(=O)C[SiH3],0.0
CC/C(O)=C\C(=O)C[SiH3],10.8

C9H12O2 (±0.2 kcal/mol)

isomer,relative enthalpy (kcal/mol)
C#CC[C@H]1CC[C@H](C(=O)O)C1,0.0
C#CC[C@H]1CC[C@@H](C(=O)O)C1,0.1

C13H17NO2 (±0.3 kcal/mol)

isomer,relative enthalpy (kcal/mol)
COC[C@H]1CC[C@@H](c2ccc(N)cc2)C1=O,0.0
COC[C@H]1CC[C@H](c2ccc(N)cc2)C1=O,0.1

C16H28 (±0.3 kcal/mol)

isomer,relative enthalpy (kcal/mol)
C1CC[C@H]2CC[C@H]3CCCC[C@@H]3C[C@@H]2CC1,0.0
C1CC[C@H]2CC[C@@H]3CCCC[C@H]3C[C@H]2CC1,0.7
C1CC[C@H]2CC[C@H]3CCCC[C@@H]3C[C@H]2CC1,1.1
C1CC[C@H]2CC[C@H]3CCCC[C@H]3C[C@@H]2CC1,4.7

C6H10O4 (±0.2 kcal/mol)

isomer,relative enthalpy (kcal/mol)
COCO/C=C\OC(C)=O,0.0
COCO/C=C/OC(C)=O,1.1

C10H15ClN8O4 (±0.3 kcal/mol)

isomer,relative enthalpy (kcal/mol)
C[C@]12NC[C@](Cc3nnn[nH]3)([N+](=O)[O-])[C@@]1(Cl)N(C(N)=O)C[C@H]2O,0.0
C[C@]12NC[C@](Cc3nnn[nH]3)([N+](=O)[O-])[C@@]1(Cl)N(C(N)=O)C[C@@H]2O,0.8
C[C@]12NC[C@](Cc3nnn[nH]3)([N+](=O)[O-])[C@]1(Cl)N(C(N)=O)C[C@@H]2O,15.9
C[C@]12NC[C@@](Cc3nnn[nH]3)([N+](=O)[O-])[C@]1(Cl)N(C(N)=O)C[C@H]2O,20.4

C10H11FS (±0.5 kcal/mol)

isomer,relative enthalpy (kcal/mol)
Fc1cccc2c1SCCCC2,0.0
FCSc1ccc2c(c1)CCC2,2.5

C13H28N2O (±0.7 kcal/mol)

isomer,relative enthalpy (kcal/mol)
CC(C)(C)O[C@H]1C[C@H](C(C)(C)CN)CCN1,0.0
CN[C@]1(C(C)(C)C)CCC[C@](CN)(CO)C1,7.2
CO[C@H]1CCC[C@H](C(C)(C)C)CC[C@H]1NN,36.7